Calculated positions (Å), relaxed positions (Å), forces (eV/Å, ±0.009) and work on the way back, half of force times distance (eV), a distorted molecule. Atoms in the order of the SMILES, hydrogens last

C[S@@](=O)[C@H]1CCO1:

| atom | x (Å) | y (Å) | z (Å) | x0 (Å) | y0 (Å) | z0 (Å) | Fx (eV/Å) | Fy (eV/Å) | Fz (eV/Å) | work (eV) |
| --- | --- | --- | --- | --- | --- | --- | --- | --- | --- | --- |
| C1 | -0.65 | 2.04 | -0.94 | -0.65 | 2.07 | -0.89 | -1.99 | 0.14 | 1.55 | 0.04 |
| S2 | 0.66 | 0.89 | -1.05 | 0.71 | 0.91 | -1.05 | 2.81 | 0.54 | 0.45 | 0.08 |
| O3 | 1.70 | 1.24 | 0.00 | 1.68 | 1.23 | 0.03 | -1.31 | -0.30 | -1.07 | 0.00 |
| C4 | -0.17 | -0.56 | -0.51 | -0.25 | -0.53 | -0.48 | -4.19 | 1.45 | 0.78 | 0.20 |
| C5 | 0.59 | -1.59 | 0.16 | 0.67 | -1.61 | 0.12 | 5.96 | 0.57 | -0.25 | 0.24 |
| C6 | 0.01 | -1.25 | 1.47 | 0.03 | -1.20 | 1.45 | 0.51 | 1.89 | 0.97 | 0.04 |
| O7 | -0.92 | -0.33 | 0.79 | -0.90 | -0.31 | 0.77 | 0.30 | -0.12 | -0.70 | 0.01 |
| H8 | -1.49 | 1.75 | -1.64 | -1.43 | 1.81 | -1.59 | 0.87 | 0.31 | 0.57 | 0.05 |
| H9 | -1.06 | 2.05 | 0.15 | -1.01 | 2.04 | 0.14 | 0.77 | 0.04 | -1.87 | 0.03 |
| H10 | -0.22 | 3.01 | -1.21 | -0.25 | 3.06 | -1.13 | -0.19 | -0.25 | 0.03 | 0.00 |
| H11 | -0.90 | -0.81 | -1.30 | -0.93 | -0.81 | -1.28 | 0.43 | -0.06 | 0.32 | 0.00 |
| H12 | 1.74 | -1.35 | 0.03 | 1.73 | -1.42 | 0.03 | -1.98 | -0.56 | 0.54 | 0.03 |
| H13 | 0.47 | -2.53 | -0.23 | 0.43 | -2.62 | -0.21 | -0.63 | -2.48 | -0.69 | 0.12 |
| H14 | 0.69 | -0.64 | 2.16 | 0.68 | -0.64 | 2.11 | -0.88 | -0.92 | -0.92 | 0.03 |
| H15 | -0.47 | -2.04 | 2.01 | -0.51 | -1.98 | 1.99 | -0.48 | -0.25 | 0.28 | 0.00 |

Sum of the work: 0.85 eV. Energy above the relaxed shape: 0.85 eV